**Bond strengths of CC(C)(C)CC(N)CC#N, computed (gas phase, 298.15 K, machine-learned potential, ±2 kJ/mol)**

bond,radicals formed,bond dissociation enthalpy (kJ/mol)
C-C,[CH3] (methyl radical) + C[C](C)CC(N)CC#N,357
C-C,C[C](C)C (tert-butyl radical) + [CH2]C(N)CC#N,356
C-C,[CH2]C(C)(C)C + N#CC[CH]N,341
C-N,CC(C)(C)C[CH]CC#N + [NH2] (amino radical),360
C-C,CC(C)(C)C[CH]N + [CH2]C#N,317
C-C,[CH2]C(N)CC(C)(C)C + [C]#N,512
C-H,[CH2]C(C)(C)CC(N)CC#N + [H] (hydrogen atom),422
C-H,CC(C)(C)[CH]C(N)CC#N + [H] (hydrogen atom),414
C-H,CC(C)(C)C[C](N)CC#N + [H] (hydrogen atom),381
N-H,CC(C)(C)CC([NH])CC#N + [H] (hydrogen atom),421
C-H,CC(C)(C)CC(N)[CH]C#N + [H] (hydrogen atom),391